Enthalpies of isomers (calculated, gas phase, 298.15 K, ±1 kJ/mol)

C11H19NO

| isomer | relative enthalpy (kJ/mol) |
| --- | --- |
| C=C[C@H]1C[C@H](CC)CC[C@@H]1/C=N\O | 5.9 |
| C=C[C@H]1C[C@H](CC)CC[C@H]1/C=N/O | 0.3 |
| C=C[C@H]1C[C@@H](CC)CC[C@H]1/C=N\O | 0.3 |
| C=C[C@H]1C[C@H](CC)CC[C@@H]1/C=N/O | 0.0 |

C12H13NO2

| isomer | relative enthalpy (kJ/mol) |
| --- | --- |
| CC(=O)N[C@H](C=O)/C=C\c1ccccc1 | 3.8 |
| CC(=O)N[C@H](C=O)/C=C/c1ccccc1 | 0.0 |